Calculated enthalpies of isomers (gas phase, 298.15 K, ±0.013 eV):

C10H11ClN2O2

{"isomer": "CC(=O)N/C(Cc1ccc(Cl)cc1)=N/O", "delta_h_relative_to_the_lowest_isomer_listed_ev": 0.162}
{"isomer": "CC(=O)N/C(Cc1ccc(Cl)cc1)=N\\O", "delta_h_relative_to_the_lowest_isomer_listed_ev": 0.000}

C5H8O2S

{"isomer": "CS[C@H]1C=CCOO1", "delta_h_relative_to_the_lowest_isomer_listed_ev": 3.451}
{"isomer": "C[S@](=O)/C=C/C=C\\O", "delta_h_relative_to_the_lowest_isomer_listed_ev": 1.805}
{"isomer": "COCC(=S)CC=O", "delta_h_relative_to_the_lowest_isomer_listed_ev": 1.463}
{"isomer": "CCC(=O)C(=O)SC", "delta_h_relative_to_the_lowest_isomer_listed_ev": 0.000}